Bonds broken and formed (calculated, isolated molecules, 298.15 K, bond dissociation enthalpies in kJ/mol, machine-learned potential, ±2 kJ/mol)

C#Cc1cnc(N)nc1 + hydrogen peroxide (OO) -> hydroxyacetylene (C#CO) + Nc1ncc(O)cn1
Broken: C-C in C#Cc1cnc(N)nc1 597, O-O in hydrogen peroxide (OO) 210
Formed: C-O in hydroxyacetylene (C#CO) 512, C-O in Nc1ncc(O)cn1 461
ΔH = 807 - 973 = -166 kJ/mol